Calculated isomers of C6H8ClFO (gas phase, 298.15 K, machine-learned potential, ±1.7 kJ/mol):

isomer: relative enthalpy (kJ/mol)
C=C[C@H](CF)O/C=C\Cl: 169
O=C1[C@H](CF)CC[C@H]1Cl: 0